# Calculated vibrations (isolated molecules, harmonic)

## COC(=S)CNC(C)=O, C5H9NO2S

Vibrational wavenumbers, cm⁻¹: 22, 45, 52, 112, 160, 170, 205, 243, 267, 340, 447, 490, 517, 572, 633, 640, 737, 977, 983, 1005, 1027, 1062, 1180, 1191, 1195, 1248, 1250, 1273, 1316, 1383, 1411, 1481, 1486, 1491, 1492, 1499, 1501, 1551, 1742, 3041, 3059, 3062, 3074, 3142, 3147, 3153, 3183, 3605
Zero-point energy: 376.0 kJ/mol
Entropy at 298.15 K (vibrations below 60 cm^-1 counted as 60): 433.9 J/(mol K)
Rotational constants (GHz): 3.150, 0.651, 0.545

## COC(=S)CO, C3H6O2S

Vibrational wavenumbers, cm⁻¹: 56, 157, 198, 239, 286, 308, 458, 514, 602, 706, 1004, 1011, 1145, 1180, 1195, 1256, 1266, 1295, 1337, 1456, 1492, 1493, 1500, 1502, 3024, 3058, 3062, 3147, 3184, 3684
Zero-point energy: 244.1 kJ/mol
Entropy at 298.15 K (vibrations below 60 cm^-1 counted as 60): 350.9 J/(mol K)
Rotational constants (GHz): 4.669, 2.191, 1.519

## COC(=S)C[SiH3], C3H8OSSi

Vibrational wavenumbers, cm⁻¹: 41, 101, 128, 191, 220, 284, 368, 519, 527, 582, 626, 755, 777, 849, 934, 962, 968, 1022, 1120, 1169, 1182, 1204, 1263, 1327, 1450, 1484, 1489, 1501, 2257, 2264, 2278, 3059, 3065, 3138, 3143, 3177
Zero-point energy: 271.7 kJ/mol
Entropy at 298.15 K (vibrations below 60 cm^-1 counted as 60): 375.8 J/(mol K)
Rotational constants (GHz): 3.376, 1.469, 1.166

## COC(=S)Cc1ccc(N)cc1, C9H11NOS

Vibrational wavenumbers, cm⁻¹: 22, 35, 55, 136, 187, 212, 235, 274, 281, 343, 369, 407, 416, 461, 513, 563, 632, 642, 652, 717, 768, 791, 828, 852, 857, 918, 952, 971, 1035, 1046, 1095, 1141, 1148, 1180, 1199, 1207, 1226, 1254, 1305, 1309, 1334, 1355, 1360, 1473, 1479, 1485, 1489, 1500, 1558, 1635, 1657, 1675, 3058, 3067, 3140, 3142, 3169, 3171, 3176, 3186, 3188, 3566, 3668
Zero-point energy: 489.0 kJ/mol
Entropy at 298.15 K (vibrations below 60 cm^-1 counted as 60): 451.6 J/(mol K)
Rotational constants (GHz): 1.692, 0.423, 0.387